Geometry (calculated, gas phase, Å, at the energy minimum)

CP(C)/N=C\C=C\C1CCC1, C9H16NP:

Rotational constants (GHz): 2.938, 0.309, 0.299

27
C9H16NP
H 0.276 3.381 -3.421
C 0.449 1.255 -1.836
H 0.836 2.332 -4.736
H -2.575 -0.452 3.368
C -1.967 -0.893 2.577
H -0.335 0.387 -3.681
C 0.587 2.370 -3.678
H -2.307 -1.912 2.388
H 2.291 2.535 -2.178
H 1.094 -2.345 0.046
C 0.668 -1.603 0.726
N 0.447 -1.977 1.929
H 2.212 1.024 -3.106
H 0.110 0.514 0.791
P -0.207 -0.884 3.103
H 0.964 -0.877 -1.800
H -2.097 -0.299 1.674
C -0.332 -2.068 4.487
H 0.102 2.001 -1.120
H -0.862 -1.597 5.315
C 0.634 -0.054 -1.168
H 0.669 -2.330 4.824
H -1.453 1.600 -3.025
C 1.624 1.832 -2.671
H -0.855 -2.975 4.184
C 0.433 -0.288 0.136
C -0.406 1.324 -3.129

CP(C)/N=C/C=C/C=O, C6H10NOP:

Rotational constants (GHz): 4.754, 0.424, 0.405

19
C6H10NOP
C 0.814 1.684 -2.235
H -1.292 0.492 2.068
H -0.963 0.694 -0.499
O 1.831 3.145 -3.793
H 0.743 -2.858 2.105
N 0.073 -1.053 -0.008
H 0.541 -1.229 2.782
H -0.031 2.348 -2.105
P -1.099 -1.731 1.036
H 1.773 -0.128 -1.726
H -0.569 -2.539 3.246
C 1.862 2.107 -3.170
H -2.684 0.131 1.019
C 0.915 0.518 -1.577
C 0.016 -2.117 2.430
C -0.089 0.049 -0.633
H -2.562 -0.631 2.598
C -1.983 -0.286 1.740
H 2.707 1.403 -3.278

CP(C)/N=C/C=C\C=O, C6H10NOP:

Rotational constants (GHz): 3.005, 0.626, 0.546

19
C6H10NOP
H -0.277 -0.760 -2.417
H -0.270 1.614 2.207
C -3.265 0.044 1.382
C -0.406 0.596 0.326
H -4.215 -0.010 1.939
H 3.713 -0.559 -1.589
N 0.816 0.882 0.064
O -3.168 -0.501 0.302
C -2.202 0.804 2.065
C -0.959 1.040 1.600
H 0.606 -1.738 -1.223
H 2.873 -1.062 -0.103
C 3.089 -0.221 -0.763
H 1.300 -1.424 -2.829
H -1.059 0.037 -0.341
H -2.474 1.199 3.036
P 1.557 0.518 -1.431
C 0.708 -0.998 -2.019
H 3.632 0.539 -0.206

CP(C)/N=C/C=C\CCl, C6H11ClNP:

Rotational constants (GHz): 2.369, 0.416, 0.383

20
C6H11ClNP
C -0.982 -1.732 -0.468
Cl -2.992 -1.260 2.575
P 1.582 1.229 -1.238
H 3.899 1.550 -0.632
H 1.715 3.035 0.351
H -2.504 -3.037 0.123
N 0.791 -0.279 -1.081
H -0.856 0.409 -0.019
C 3.228 0.692 -0.650
H -0.419 -2.526 -0.941
H -2.774 0.001 0.606
H 3.625 -0.044 -1.346
C -0.343 -0.422 -0.509
H 1.069 1.581 1.140
C -2.156 -2.011 0.117
H 0.036 2.584 0.093
H -4.085 -1.180 0.508
H 3.173 0.252 0.345
C 1.041 2.187 0.232
C -3.048 -1.030 0.792

CP(C)/N=C\C=C/CCl, C6H11ClNP:

Rotational constants (GHz): 3.923, 0.370, 0.355

20
C6H11ClNP
C -0.170 -2.166 -0.687
H -3.012 -1.834 -0.779
H 1.078 3.009 -0.787
C 2.065 1.545 0.458
H -0.204 -3.255 -0.649
P -1.124 -1.495 0.731
C 1.019 0.732 0.669
C -2.784 -2.088 0.256
H 2.803 2.794 -1.107
H -2.832 -3.169 0.389
Cl 2.429 4.201 0.723
H 3.026 1.282 0.880
H -0.591 1.998 -0.094
C -0.354 0.985 0.227
H 1.176 -0.177 1.240
H -3.524 -1.628 0.907
C 2.040 2.804 -0.334
N -1.320 0.145 0.217
H 0.872 -1.855 -0.627
H -0.593 -1.828 -1.633